Isomers, computed (gas phase, 298.15 K, from a machine-learned potential, ±0.2 kcal/mol)

**C6H9BrN2O4**

isomer: relative enthalpy (kcal/mol)
O=[N+]([O-])[C@@H]1CC[C@@H](Br)[C@@H]([N+](=O)[O-])C1: 0.0
O=[N+]([O-])[C@@H]1CC[C@H](Br)[C@@H]([N+](=O)[O-])C1: 0.7
O=[N+]([O-])[C@@H]1CC[C@@H](Br)[C@H]([N+](=O)[O-])C1: 1.3
O=[N+]([O-])[C@@H]1CC[C@H](Br)[C@H]([N+](=O)[O-])C1: 1.7

**C9H16BNO2S2**

OB(O)[C@@]12CC[C@H]3NCSC[C@]31CCS2: 0.0
OB(O)[C@@]12CC[C@@H]3NCSC[C@]31CCS2: 1.7
OB(O)[C@@]12CC[C@@H]3NCSC[C@@]31CCS2: 13.3